# Reaction enthalpies from bond strengths, computed (gas phase, 298.15 K, bond dissociation enthalpies in kcal/mol, from a machine-learned potential, ±0.5 kcal/mol)

C=Cc1ccccc1S + chlorine, ClCl → hydrogen chloride, Cl + C=Cc1cc(Cl)ccc1S
Broken: H-C in C=Cc1ccccc1S 113.1, Cl-Cl in chlorine, ClCl 57.8
Formed: H-Cl in hydrogen chloride, Cl 103.0, C-Cl in C=Cc1cc(Cl)ccc1S 97.0
ΔH = 170.9 - 200.0 = -29.1 kcal/mol

CCc1ccccc1C + hydrogen fluoride, F → CCc1cc(F)ccc1C + hydrogen, [H][H]
Broken: C-H in CCc1ccccc1C 112.7, F-H in hydrogen fluoride, F 136.3
Formed: C-F in CCc1cc(F)ccc1C 126.6, H-H in hydrogen, [H][H] 104.1
ΔH = 249.0 - 230.7 = 18.3 kcal/mol

CCc1ccccc1F + hydrogen bromide, Br → Fc1ccccc1Br + ethane, CC
Broken: C-C in CCc1ccccc1F 105.0, Br-H in hydrogen bromide, Br 87.2
Formed: C-Br in Fc1ccccc1Br 82.1, C-H in ethane, CC 101.0
ΔH = 192.2 - 183.1 = 9.1 kcal/mol